Proton affinities (calculated, gas phase, 298.15 K, machine-learned potential, ±0.4 kcal/mol)

COCNC(N)=O

ion formed: atom; proton affinity (kcal/mol)
- COCNC(N)=[OH+]: O; 216.7

CONC(=O)NB(O)O

- CONC(=[OH+])NB(O)O: O; 207.1
- CONC(=O)NB(O)[OH2+]: O; 178.4

CONC(=O)NBr

- CONC(=[OH+])NBr: O; 207.4